Reaction enthalpies from bond strengths, computed (isolated molecules, 298.15 K, bond dissociation enthalpies in kcal/mol, from a machine-learned potential, ±0.5 kcal/mol)

C=CCc1ccco1 + Cl → C=CCl + Cc1ccco1: ΔH 6.2 kcal/mol
  broken: C-C in C=CCc1ccco1 84.8, Cl-H in Cl 103.0
  formed: C-Cl in C=CCl 94.6, C-H in Cc1ccco1 87.0